Deprotonation enthalpies, calculated (isolated molecules, 298.15 K, machine-learned potential, ±2 kJ/mol)

CC(=O)Oc1ccc(C(=O)O)cn1

ion formed	atom	deprotonation enthalpy (kJ/mol)
CC(=O)Oc1ccc(C(=O)[O-])cn1	O	1389
[CH2-]C(=O)Oc1ccc(C(=O)O)cn1	C	1473

CC(=O)OCC=CC(=O)CCO

ion formed	atom	deprotonation enthalpy (kJ/mol)
CC(=O)OCC=CC(=O)[CH-]CO	C	1462
[CH2-]C(=O)OCC=CC(=O)CCO	C	1512
CC(=O)OCC=CC(=O)CC[O-]	O	1521

CS(=O)CC(=O)ON=CC(=O)O

ion formed	atom	deprotonation enthalpy (kJ/mol)
CS(=O)CC(=O)ON=CC(=O)[O-]	O	1349
CS(=O)[CH-]C(=O)ON=CC(=O)O	C	1383
[CH2-]S(=O)CC(=O)ON=CC(=O)O	C	1463

O=S(=O)(CBr)NCCO

ion formed	atom	deprotonation enthalpy (kJ/mol)
O=S(=O)(CBr)[N-]CCO	N	1396
O=S(=O)([CH-]Br)NCCO	C	1472